Distorted molecules, computed positions (Å) and forces (eV/Å, ±0.009). Atoms in the order of the SMILES, hydrogens last

## C=CCC(=O)O[C@@H](C=C)C(C)(C)C

Energy above the relaxed shape: 0.359 eV

atom  x (Å)   y (Å)   z (Å)   Fx (eV/Å)  Fy (eV/Å)  Fz (eV/Å)
C1    2.984   -2.812  3.069   -0.049     0.001      0.010
C2    1.734   -2.535  2.707   0.055      0.003      -0.009
C3    1.347   -2.127  1.322   0.011      -0.028     -0.009
C4    0.536   -0.855  1.294   -0.030     0.042      0.015
O5    0.102   -0.285  2.261   0.013      -0.025     -0.023
O6    0.340   -0.456  0.024   -0.002     -0.048     0.008
C7    -0.402  0.778   -0.155  -0.005     -0.290     -0.326
C8    0.579   1.907   -0.143  -0.622     -2.607     -1.866
C9    0.504   2.776   0.792   3.789      5.041      0.772
C10   -1.223  0.633   -1.442  -0.016     -0.053     0.022
C11   -0.329  0.406   -2.660  -0.015     0.025      -0.014
C12   -2.041  1.908   -1.630  -0.015     0.021      -0.008
C13   -2.173  -0.553  -1.282  -0.015     -0.027     -0.002
H14   3.803   -2.742  2.365   0.009      -0.001     -0.008
H15   3.220   -3.112  4.079   0.004      0.001      -0.010
H16   0.933   -2.594  3.432   -0.017     -0.001     0.018
H17   2.224   -1.995  0.687   -0.010     -0.002     0.005
H18   0.733   -2.897  0.846   0.007      0.012      0.006
H19   -1.081  0.887   0.690   0.002      0.001      0.003
H20   1.330   1.912   -0.925  0.005      0.146      0.128
H21   1.303   3.657   0.782   -1.752     -1.844     0.097
H22   -0.149  2.843   1.593   -1.376     -0.365     1.182
H23   -0.948  0.250   -3.545  0.012      0.002      0.014
H24   0.311   1.267   -2.854  -0.002     -0.005     -0.001
H25   0.301   -0.472  -2.526  0.009      -0.014     0.004
H26   -1.399  2.777   -1.770  -0.013     -0.009     0.001
H27   -2.681  2.095   -0.765  0.012      -0.002     -0.019
H28   -2.681  1.809   -2.508  0.012      0.008      0.016
H29   -2.821  -0.634  -2.155  0.000      0.001      -0.003
H30   -1.624  -1.488  -1.178  -0.006     0.016      0.001
H31   -2.807  -0.427  -0.402  0.007      0.002      -0.006

## Cc1ccc(-c2ccc([SiH3])s2)cc1

Energy above the relaxed shape: 0.720 eV

atom  x (Å)   y (Å)   z (Å)   Fx (eV/Å)  Fy (eV/Å)  Fz (eV/Å)
C1    -4.168  2.157   -0.724  -1.539     0.296      -0.715
C2    -2.853  1.516   -0.505  0.131      -2.007     -0.459
C3    -1.890  1.979   0.400   -0.567     0.896      -0.774
C4    -0.676  1.316   0.544   -0.898     -0.344     0.172
C5    -0.438  0.082   -0.093  0.020      2.152      0.534
C6    0.775   -0.638  0.056   2.564      0.795      1.131
C7    1.048   -1.955  0.000   0.954      -1.104     -0.004
C8    2.412   -2.323  0.272   0.733      1.744      0.161
C9    3.252   -1.193  0.553   -2.678     -1.670     -0.560
Si10  5.035   -1.296  0.938   -0.611     0.370      2.459
S11   2.243   0.221   0.516   0.140      -0.251     -0.264
C12   -1.369  -0.344  -0.969  -2.338     -1.896     -1.482
C13   -2.612  0.273   -1.144  0.264      0.701      -0.004
H14   -4.952  1.668   -0.120  0.361      0.193      0.050
H15   -4.132  3.210   -0.414  -0.213     -0.210     -0.361
H16   -4.585  2.037   -1.789  1.017      0.442      1.413
H17   -2.148  2.947   0.876   0.686      -0.772     -0.039
H18   0.020   1.707   1.233   0.791      0.301      0.617
H19   0.267   -2.641  -0.218  -0.350     -0.690     -0.120
H20   2.812   -3.339  0.268   -0.287     0.330      -0.043
H21   5.353   -2.725  1.131   0.126      0.068      -0.215
H22   5.768   -0.612  -0.052  0.927      0.436      -0.943
H23   5.232   -0.561  2.302   0.051      -0.602     -1.099
H24   -1.208  -1.291  -1.495  0.049      0.350      0.096
H25   -3.375  -0.186  -1.805  0.666      0.473      0.450